Bond dissociation enthalpies (calculated, isolated molecules, 298.15 K, some bonds left out, ±0.02 eV)

CCOC(C)=S

bond: radicals formed | bond dissociation enthalpy (eV)
C-O: [CH2]C + CC([O])=S | 2.808
C-C: CCO[C]=S + [CH3] | 3.899
C-C: [CH3] + [CH2]OC(C)=S | 3.918
C-H: [CH2]C(=S)OCC + [H] | 3.967
C-O: CC[O] + C[C]=S | 4.149
C-H: C[CH]OC(C)=S + [H] | 4.236
C-H: [CH2]COC(C)=S + [H] | 4.453

COCCCCCCl

C-Cl: [CH2]CCCCOC + [Cl] | 3.697
C-O: C[O] + [CH2]CCCCCl | 3.735
C-C: [CH2]OC + [CH2]CCCCl | 3.753
C-C: [CH2]CCCOC + [CH2]Cl | 3.850
C-C: [CH2]CCOC + [CH2]CCl | 3.874
C-C: [CH2]COC + [CH2]CCCl | 3.917
C-H: CO[CH]CCCCCl + [H] | 4.121
C-H: [CH2]OCCCCCCl + [H] | 4.171
C-H: COCCCC[CH]Cl + [H] | 4.228
C-H: COCCC[CH]CCl + [H] | 4.257
C-H: COCC[CH]CCCl + [H] | 4.311
C-H: COC[CH]CCCCl + [H] | 4.335

Cn1nnnc1N

C-N: [CH3] + NC1=NN=N[N]1 | 3.480
N-H: Cn1nnnc1[NH] + [H] | 4.001
C-H: [CH2]n1nnnc1N + [H] | 4.159
C-N: Cn1[c]nnn1 + [NH2] | 4.976

C[Si](C)(C)CCOO

O-O: C[Si](C)(C)CC[O] + [OH] | 1.952
C-O: [CH2]C[Si](C)(C)C + [O]O | 2.969
O-H: C[Si](C)(C)CCO[O] + [H] | 3.682
C-Si: C[Si](C)C + [CH2]COO | 3.972
C-Si: [CH3] + C[Si](C)CCOO | 4.038
C-H: C[Si](C)(C)[CH]COO + [H] | 4.258
C-H: [CH2][Si](C)(C)CCOO + [H] | 4.393